## Conformers, calculated (isolated molecules, atoms numbered as in the SMILES, hydrogens last, ±0.4 kJ/mol)

### O/N=C\[C@@H]1S[C@@H]2CCC[C@]2(C(F)(F)F)C[C@H]1CSc1ccccc1

| conformer | shape | relative energy (kJ/mol) |
| --- | --- | --- |
| 1 | H25-O1-N2-C3 176°; N2-C3-C4-S5 -128°; C9-C10-C11-F12 -67°; C15-C16-C17-S18 -73°; C16-C17-S18-C19 -58° | 0.0 |
| 2 | H25-O1-N2-C3 178°; N2-C3-C4-S5 -130°; C9-C10-C11-F12 58°; C15-C16-C17-S18 -69°; C16-C17-S18-C19 -60° | 15.6 |
| 3 | H25-O1-N2-C3 173°; N2-C3-C4-S5 -124°; C9-C10-C11-F12 172°; C15-C16-C17-S18 52°; C16-C17-S18-C19 167° | 16.2 |
| 4 | H25-O1-N2-C3 -179°; N2-C3-C4-S5 -81°; C9-C10-C11-F12 -60°; C15-C16-C17-S18 -177°; C16-C17-S18-C19 59° | 19.2 |
| 5 | H25-O1-N2-C3 178°; N2-C3-C4-S5 -130°; C9-C10-C11-F12 -62°; C15-C16-C17-S18 -85°; C16-C17-S18-C19 71° | 22.2 |

### O/N=C/[C@@H]1c2ccc(OCc3cc(F)cc(O)n3)cc2N[C@@H]1F

| conformer | shape | relative energy (kJ/mol) |
| --- | --- | --- |
| 1 | H24-O1-N2-C3 180°; N2-C3-C4-C5 -119°; C7-C8-O9-C10 -2°; C8-O9-C10-C11 77°; O9-C10-C11-C12 15° | 0.0 |
| 2 | H24-O1-N2-C3 180°; N2-C3-C4-C5 -121°; C7-C8-O9-C10 178°; C8-O9-C10-C11 74°; O9-C10-C11-C12 21° | 0.9 |
| 3 | H24-O1-N2-C3 180°; N2-C3-C4-C5 -118°; C7-C8-O9-C10 1°; C8-O9-C10-C11 179°; O9-C10-C11-C12 2° | 1.2 |